A relaxed molecule, calculated positions (Å). Atoms in no particular order

27
C9H14O4
H 2.374 -0.595 0.338
H -1.595 -1.761 0.819
H 2.148 -1.454 -1.196
O -0.620 -1.444 4.703
H -1.685 0.232 3.152
C 1.061 0.391 -1.050
H 1.722 0.933 -3.000
H 3.165 -0.007 -1.129
H -2.696 -1.199 3.045
C 0.813 0.540 -2.541
C -0.653 -1.600 3.366
C -1.740 -0.772 2.737
O -0.129 -0.237 -0.511
C -0.234 2.572 -3.552
H 1.160 1.369 -0.581
H -1.093 3.198 -3.746
C -0.341 1.442 -2.856
O 0.309 0.657 1.509
O 0.093 -2.337 2.777
C -1.619 -0.753 1.228
H 0.089 -2.012 5.025
H -2.472 -0.240 0.783
H -1.308 1.140 -2.471
C -0.369 -0.032 0.790
H 0.718 2.899 -3.948
H 0.638 -0.456 -2.955
C 2.262 -0.472 -0.737

SMILES: C=CC[C@H](C)OC(=O)CCC(=O)O